Heats of reaction, computed (gas phase, 298.15 K, from a machine-learned potential, ±0.7 kcal/mol)

reaction	heat of reaction (kcal/mol)	ΔG (kcal/mol)
N#Cc1nc(C(F)(F)F)cs1 + water, O -> NC(=O)c1nc(C(F)(F)F)cs1	-27.3	-16.0
N#Cc1nc(C(F)(F)F)cs1 + nitric acid, O[N+](=O)[O-] -> N#Cc1nc(C(F)(F)F)c([N+](=O)[O-])s1 + water, O	-14.3	-12.7
N#Cc1nc(C(N)=O)cs1 + chlorine, ClCl -> N#Cc1nc(C(N)=O)c(Cl)s1 + hydrogen chloride, Cl	-21.0	-20.6
N#Cc1nc(C(N)=O)cs1 + nitric acid, O[N+](=O)[O-] -> N#Cc1nc(C(N)=O)c([N+](=O)[O-])s1 + water, O	-12.7	-11.6